Proton affinities (computed, gas phase, 298.15 K, from a machine-learned potential, ±1.9 kJ/mol):

**OCCC1C=CCOO1**

ion formed	atom	proton affinity (kJ/mol)
[OH2+]CCC1C=CCOO1	O	862
OCCC1C=CC[OH+]O1	O	771

**CC(=O)NCPCCl**

ion formed	atom	proton affinity (kJ/mol)
CC(=O)NC[PH2+]CCl	P	912
CC(=[OH+])NCPCCl	O	902

**CCc1cc(C)[nH]n1**

ion formed	atom	proton affinity (kJ/mol)
CCc1cc(C)[nH][nH+]1	N	937

**C=Cc1ccnnc1**

ion formed	atom	proton affinity (kJ/mol)
C=Cc1cc[nH+]nc1	N	935
C=Cc1ccn[nH+]c1	N	928

**CCOc1ccsc1**

ion formed	atom	proton affinity (kJ/mol)
CC[OH+]c1ccsc1	O	788

**CC1NCCC1C=NO**

ion formed	atom	proton affinity (kJ/mol)
CC1[NH2+]CCC1C=NO	N	972

**O=C(O)CC[N+](=O)[O-]**

ion formed	atom	proton affinity (kJ/mol)
O=[N+]([O-])CCC(O)=[OH+]	O	808